## Geometry, computed (gas phase, Å, at the energy minimum)

23
C8H14S
H 1.6307 -1.5674 2.6555
H 0.8161 1.0669 1.8076
C 0.6608 0.4930 -0.3233
C 2.2489 -1.6506 1.7642
H 3.0891 -2.3082 1.9748
H -0.9933 -1.6744 -0.4593
H 2.3381 1.8882 -0.7529
C -1.5912 0.6119 -1.6561
H -3.0445 -1.1241 -1.7789
H -1.9262 1.5978 -1.9704
C -0.8331 0.4941 -0.3120
C 1.4138 0.8017 0.9443
C -1.5796 -0.8397 -0.0719
H -1.0083 0.1592 -2.4591
C -2.6363 -0.3796 -1.1000
S 2.9253 -0.0469 1.2997
H -3.4565 0.1450 -0.6124
H -1.9052 -1.0725 0.9399
H -1.1988 1.2540 0.3839
H 0.8489 2.6920 -0.0669
H 1.1196 -0.2582 -0.9563
C 1.4188 1.7833 -0.1968
H 1.6629 -2.0654 0.9464
SMILES: CS[C@H]1C[C@@H]1C1CCC1